## Conformers, computed (gas phase, atoms numbered as in the SMILES, hydrogens last, from a machine-learned potential, ±0.4 kJ/mol)

### O=C(O)C[C@]12NCN[C@@]1(/C=N\O)CCCS2

conformer	shape	energy above the lowest (kJ/mol)
1	O1-C2-O3-H17 175°; O1-C2-C4-C5 -141°; C2-C4-C5-N6 -59°; N8-C9-C10-N11 -28°; C10-N11-O12-H25 179°; C4 on C5 equatorial; N6 on C5 axial; N8 on C9 equatorial; C10 on C9 axial; hydrogen bond O3-H···N6 1.78 Å; hydrogen bond N8-H···O12 1.98 Å	0.00
2	O1-C2-O3-H17 -1°; O1-C2-C4-C5 -33°; C2-C4-C5-N6 -174°; N8-C9-C10-N11 -36°; C10-N11-O12-H25 176°; C4 on C5 axial; N6 on C5 equatorial; N8 on C9 axial; C10 on C9 equatorial; hydrogen bond N6-H···O12 2.25 Å	7.56
3	O1-C2-O3-H17 175°; O1-C2-C4-C5 -141°; C2-C4-C5-N6 -59°; N8-C9-C10-N11 -30°; C10-N11-O12-H25 -179°; hydrogen bond O3-H···N6 1.78 Å; hydrogen bond N8-H···O12 2.21 Å	8.59
4	O1-C2-O3-H17 175°; O1-C2-C4-C5 -140°; C2-C4-C5-N6 -58°; N8-C9-C10-N11 -160°; C10-N11-O12-H25 177°; C4 on C5 equatorial; N6 on C5 axial; N8 on C9 equatorial; C10 on C9 axial; hydrogen bond O3-H···N6 1.78 Å	13.56

### CCOC1CCSCC1

conformer	shape	energy above the lowest (kJ/mol)
1	C1-C2-O3-C4 -173°; C2-O3-C4-C5 168°; O3 on C4 axial	0.00
2	C1-C2-O3-C4 -180°; C2-O3-C4-C5 -80°; O3 on C4 equatorial	1.82
3	C1-C2-O3-C4 -84°; C2-O3-C4-C5 149°; O3 on C4 axial	5.12
4	C1-C2-O3-C4 84°; C2-O3-C4-C5 -151°; O3 on C4 equatorial	6.19
5	C1-C2-O3-C4 180°; C2-O3-C4-C5 64°; O3 on C4 equatorial	9.15

### O=S(=O)(Nc1cncnn1)C1CCCCC1

conformer	shape	energy above the lowest (kJ/mol)
1	O1-S2-N4-C5 174°; S2-N4-C5-C6 50°; O1-S2-C11-C12 -55°; S2 on C11 equatorial	0.00
2	O1-S2-N4-C5 7°; S2-N4-C5-C6 30°; O1-S2-C11-C12 -54°; S2 on C11 equatorial	4.24
3	O1-S2-N4-C5 -56°; S2-N4-C5-C6 47°; O1-S2-C11-C12 171°; S2 on C11 axial	8.11
4	O1-S2-N4-C5 -6°; S2-N4-C5-C6 -33°; O1-S2-C11-C12 -76°; S2 on C11 axial	11.87

### NCN1CCN(CO)CC1

conformer	shape	energy above the lowest (kJ/mol)
1	H11-N1-C2-N3 -49°; N1-C2-N3-C4 169°; C5-N6-C7-O8 166°; N6-C7-O8-H21 -53°; C2 on N3 equatorial; C7 on N6 equatorial	0.00
2	H11-N1-C2-N3 61°; N1-C2-N3-C4 64°; C5-N6-C7-O8 -69°; N6-C7-O8-H21 -53°; C2 on N3 equatorial; C7 on N6 equatorial	1.12
3	H11-N1-C2-N3 -172°; N1-C2-N3-C4 -169°; C5-N6-C7-O8 -70°; N6-C7-O8-H21 -53°; C2 on N3 equatorial; C7 on N6 equatorial	1.62
4	H11-N1-C2-N3 70°; N1-C2-N3-C4 67°; C5-N6-C7-O8 -67°; N6-C7-O8-H21 74°; C2 on N3 equatorial; C7 on N6 equatorial	2.08
5	H11-N1-C2-N3 48°; N1-C2-N3-C4 -168°; C5-N6-C7-O8 64°; N6-C7-O8-H21 180°; C2 on N3 equatorial; C7 on N6 equatorial	4.49

### COC(=O)c1nnc2cc(C#Cc3nc(F)no3)ccc2n1

conformer	shape	energy above the lowest (kJ/mol)
1	C1-O2-C3-O4 0°; O2-C3-C5-N6 -1°	0.00
2	C1-O2-C3-O4 0°; O2-C3-C5-N6 2°	0.19
3	C1-O2-C3-O4 1°; O2-C3-C5-N6 -141°	0.69
4	C1-O2-C3-O4 0°; O2-C3-C5-N6 180°	1.15

### N#Cc1ccc2nnccc2c1CN[C@H]1C[C@H]2NCO[C@H]2S1

conformer	shape	energy above the lowest (kJ/mol)
1	C11-C12-C13-N14 75°; C12-C13-N14-C15 63°; C13-N14-C15-C16 166°	0.00
2	C11-C12-C13-N14 -106°; C12-C13-N14-C15 58°; C13-N14-C15-C16 168°	1.53
3	C11-C12-C13-N14 -57°; C12-C13-N14-C15 -60°; C13-N14-C15-C16 -179°	1.88
4	C11-C12-C13-N14 -58°; C12-C13-N14-C15 -62°; C13-N14-C15-C16 -180°	1.90
5	C11-C12-C13-N14 65°; C12-C13-N14-C15 68°; C13-N14-C15-C16 157°	8.42